Enthalpies of homolysis (computed, isolated molecules, 298.15 K, some bonds left out, ±0.5 kcal/mol):

COc1ccc(C(N)=O)[nH]1:

{"bond": "N-H", "radicals_formed": "COC1=CC=C(C(N)=O)[N]1 + hydrogen atom, [H]", "enthalpy_of_homolysis_kcal_per_mol": 81.6}
{"bond": "C-N", "radicals_formed": "COc1ccc([C]=O)[nH]1 + amino radical, [NH2]", "enthalpy_of_homolysis_kcal_per_mol": 98.4}
{"bond": "C-H", "radicals_formed": "[CH2]Oc1ccc(C(N)=O)[nH]1 + hydrogen atom, [H]", "enthalpy_of_homolysis_kcal_per_mol": 98.7}
{"bond": "C-O", "radicals_formed": "methoxy radical, C[O] + NC(=O)c1cc[c][nH]1", "enthalpy_of_homolysis_kcal_per_mol": 107.8}
{"bond": "N-H", "radicals_formed": "COc1ccc(C([NH])=O)[nH]1 + hydrogen atom, [H]", "enthalpy_of_homolysis_kcal_per_mol": 109.2}
{"bond": "C-C", "radicals_formed": "COc1cc[c][nH]1 + N[C]=O", "enthalpy_of_homolysis_kcal_per_mol": 113.7}
{"bond": "C-H", "radicals_formed": "COc1[c]cc(C(N)=O)[nH]1 + hydrogen atom, [H]", "enthalpy_of_homolysis_kcal_per_mol": 120.0}

COc1ccc(NC(C)=O)[nH]1:

{"bond": "C-O", "radicals_formed": "methyl radical, [CH3] + CC(=O)Nc1ccc([O])[nH]1", "enthalpy_of_homolysis_kcal_per_mol": 43.5}
{"bond": "C-N", "radicals_formed": "COc1ccc([NH])[nH]1 + acetyl radical, C[C]=O", "enthalpy_of_homolysis_kcal_per_mol": 71.5}
{"bond": "N-H", "radicals_formed": "COC1=CC=C(NC(C)=O)[N]1 + hydrogen atom, [H]", "enthalpy_of_homolysis_kcal_per_mol": 73.1}
{"bond": "N-H", "radicals_formed": "COc1ccc([N]C(C)=O)[nH]1 + hydrogen atom, [H]", "enthalpy_of_homolysis_kcal_per_mol": 77.5}
{"bond": "C-C", "radicals_formed": "COc1ccc(N[C]=O)[nH]1 + methyl radical, [CH3]", "enthalpy_of_homolysis_kcal_per_mol": 90.2}
{"bond": "C-H", "radicals_formed": "[CH2]C(=O)Nc1ccc(OC)[nH]1 + hydrogen atom, [H]", "enthalpy_of_homolysis_kcal_per_mol": 96.8}
{"bond": "C-H", "radicals_formed": "[CH2]Oc1ccc(NC(C)=O)[nH]1 + hydrogen atom, [H]", "enthalpy_of_homolysis_kcal_per_mol": 98.1}
{"bond": "C-O", "radicals_formed": "methoxy radical, C[O] + CC(=O)Nc1cc[c][nH]1", "enthalpy_of_homolysis_kcal_per_mol": 106.6}
{"bond": "C-N", "radicals_formed": "COc1cc[c][nH]1 + CC([NH])=O", "enthalpy_of_homolysis_kcal_per_mol": 118.3}
{"bond": "C-H", "radicals_formed": "COc1c[c]c(NC(C)=O)[nH]1 + hydrogen atom, [H]", "enthalpy_of_homolysis_kcal_per_mol": 119.8}
{"bond": "C-H", "radicals_formed": "COc1[c]cc(NC(C)=O)[nH]1 + hydrogen atom, [H]", "enthalpy_of_homolysis_kcal_per_mol": 120.3}

COc1ccc(OC(C)=O)[nH]1:

{"bond": "C-O", "radicals_formed": "methyl radical, [CH3] + CC(=O)Oc1ccc([O])[nH]1", "enthalpy_of_homolysis_kcal_per_mol": 44.5}
{"bond": "C-O", "radicals_formed": "COc1ccc([O])[nH]1 + acetyl radical, C[C]=O", "enthalpy_of_homolysis_kcal_per_mol": 53.5}
{"bond": "N-H", "radicals_formed": "COC1=CC=C(OC(C)=O)[N]1 + hydrogen atom, [H]", "enthalpy_of_homolysis_kcal_per_mol": 75.2}
{"bond": "C-C", "radicals_formed": "COc1ccc(O[C]=O)[nH]1 + methyl radical, [CH3]", "enthalpy_of_homolysis_kcal_per_mol": 95.4}
{"bond": "C-H", "radicals_formed": "[CH2]C(=O)Oc1ccc(OC)[nH]1 + hydrogen atom, [H]", "enthalpy_of_homolysis_kcal_per_mol": 97.6}
{"bond": "C-H", "radicals_formed": "[CH2]Oc1ccc(OC(C)=O)[nH]1 + hydrogen atom, [H]", "enthalpy_of_homolysis_kcal_per_mol": 98.2}
{"bond": "C-O", "radicals_formed": "COc1cc[c][nH]1 + CC([O])=O", "enthalpy_of_homolysis_kcal_per_mol": 105.7}
{"bond": "C-O", "radicals_formed": "methoxy radical, C[O] + CC(=O)Oc1cc[c][nH]1", "enthalpy_of_homolysis_kcal_per_mol": 106.6}
{"bond": "C-H", "radicals_formed": "COc1[c]cc(OC(C)=O)[nH]1 + hydrogen atom, [H]", "enthalpy_of_homolysis_kcal_per_mol": 120.3}
{"bond": "C-H", "radicals_formed": "COc1c[c]c(OC(C)=O)[nH]1 + hydrogen atom, [H]", "enthalpy_of_homolysis_kcal_per_mol": 120.7}

CS(=O)(=O)c1ccc(Br)[nH]1:

{"bond": "C-S", "radicals_formed": "methyl radical, [CH3] + O=[S](=O)c1ccc(Br)[nH]1", "enthalpy_of_homolysis_kcal_per_mol": 72.5}
{"bond": "C-Br", "radicals_formed": "CS(=O)(=O)c1cc[c][nH]1 + bromine atom, [Br]", "enthalpy_of_homolysis_kcal_per_mol": 86.3}
{"bond": "C-S", "radicals_formed": "C[S](=O)=O + Brc1cc[c][nH]1", "enthalpy_of_homolysis_kcal_per_mol": 90.3}
{"bond": "N-H", "radicals_formed": "CS(=O)(=O)C1=CC=C(Br)[N]1 + hydrogen atom, [H]", "enthalpy_of_homolysis_kcal_per_mol": 93.3}
{"bond": "C-H", "radicals_formed": "[CH2]S(=O)(=O)c1ccc(Br)[nH]1 + hydrogen atom, [H]", "enthalpy_of_homolysis_kcal_per_mol": 103.5}
{"bond": "C-H", "radicals_formed": "CS(=O)(=O)c1[c]cc(Br)[nH]1 + hydrogen atom, [H]", "enthalpy_of_homolysis_kcal_per_mol": 120.6}
{"bond": "C-H", "radicals_formed": "CS(=O)(=O)c1c[c]c(Br)[nH]1 + hydrogen atom, [H]", "enthalpy_of_homolysis_kcal_per_mol": 120.9}

CS(=O)(=O)c1ccc(C#N)[nH]1:

{"bond": "C-S", "radicals_formed": "methyl radical, [CH3] + N#Cc1ccc([S](=O)=O)[nH]1", "enthalpy_of_homolysis_kcal_per_mol": 73.2}
{"bond": "C-S", "radicals_formed": "C[S](=O)=O + N#Cc1cc[c][nH]1", "enthalpy_of_homolysis_kcal_per_mol": 88.4}
{"bond": "N-H", "radicals_formed": "CS(=O)(=O)C1=CC=C(C#N)[N]1 + hydrogen atom, [H]", "enthalpy_of_homolysis_kcal_per_mol": 98.1}
{"bond": "C-H", "radicals_formed": "[CH2]S(=O)(=O)c1ccc(C#N)[nH]1 + hydrogen atom, [H]", "enthalpy_of_homolysis_kcal_per_mol": 103.8}
{"bond": "C-H", "radicals_formed": "CS(=O)(=O)c1c[c]c(C#N)[nH]1 + hydrogen atom, [H]", "enthalpy_of_homolysis_kcal_per_mol": 120.9}
{"bond": "C-H", "radicals_formed": "CS(=O)(=O)c1[c]cc(C#N)[nH]1 + hydrogen atom, [H]", "enthalpy_of_homolysis_kcal_per_mol": 121.3}
{"bond": "C-C", "radicals_formed": "CS(=O)(=O)c1cc[c][nH]1 + [C]#N", "enthalpy_of_homolysis_kcal_per_mol": 138.7}

CS(=O)(=O)c1ccc(O)[nH]1:

{"bond": "C-S", "radicals_formed": "methyl radical, [CH3] + O=[S](=O)c1ccc(O)[nH]1", "enthalpy_of_homolysis_kcal_per_mol": 71.8}
{"bond": "O-H", "radicals_formed": "CS(=O)(=O)c1ccc([O])[nH]1 + hydrogen atom, [H]", "enthalpy_of_homolysis_kcal_per_mol": 72.6}
{"bond": "N-H", "radicals_formed": "CS(=O)(=O)C1=CC=C(O)[N]1 + hydrogen atom, [H]", "enthalpy_of_homolysis_kcal_per_mol": 84.4}
{"bond": "C-S", "radicals_formed": "C[S](=O)=O + Oc1cc[c][nH]1", "enthalpy_of_homolysis_kcal_per_mol": 92.2}
{"bond": "C-H", "radicals_formed": "[CH2]S(=O)(=O)c1ccc(O)[nH]1 + hydrogen atom, [H]", "enthalpy_of_homolysis_kcal_per_mol": 103.0}
{"bond": "C-O", "radicals_formed": "CS(=O)(=O)c1cc[c][nH]1 + hydroxyl radical, [OH]", "enthalpy_of_homolysis_kcal_per_mol": 116.5}
{"bond": "C-H", "radicals_formed": "CS(=O)(=O)c1c[c]c(O)[nH]1 + hydrogen atom, [H]", "enthalpy_of_homolysis_kcal_per_mol": 120.4}
{"bond": "C-H", "radicals_formed": "CS(=O)(=O)c1[c]cc(O)[nH]1 + hydrogen atom, [H]", "enthalpy_of_homolysis_kcal_per_mol": 120.5}